Bond strengths (calculated, gas phase, 298.15 K, some bonds left out, from a machine-learned potential, ±0.03 eV):

C=CC=C(C(=O)[N+](=O)[O-])c1ccccc1:

bond  radicals formed                                             bond dissociation enthalpy (eV)
C-C   vinyl radical ([CH]=C) + [CH]=C(C(=O)[N+](=O)[O-])c1ccccc1  5.178
C-C   C=CC=[C]C(=O)[N+](=O)[O-] + phenyl radical ([c]1ccccc1)     5.060
C-H   C=CC=C(C(=O)[N+](=O)[O-])c1cc[c]cc1 + hydrogen atom ([H])   4.904
C-H   C=CC=C(C(=O)[N+](=O)[O-])c1[c]cccc1 + hydrogen atom ([H])   4.903
C-H   C=CC=C(C(=O)[N+](=O)[O-])c1c[c]ccc1 + hydrogen atom ([H])   4.899
C-H   [CH]=CC=C(C(=O)[N+](=O)[O-])c1ccccc1 + hydrogen atom ([H])  4.871
C-H   C=C[C]=C(C(=O)[N+](=O)[O-])c1ccccc1 + hydrogen atom ([H])   4.447
C-H   C=[C]C=C(C(=O)[N+](=O)[O-])c1ccccc1 + hydrogen atom ([H])   4.142
C-N   C=CC=C([C]=O)c1ccccc1 + O=[N+][O-]                          2.144

C=CC=C(C(=O)[Si](C)(C)C)S(C)=O:

bond  radicals formed                                           bond dissociation enthalpy (eV)
C-H   [CH]=CC=C(C(=O)[Si](C)(C)C)S(C)=O + hydrogen atom ([H])   4.883
C-C   vinyl radical ([CH]=C) + [CH]=C(C(=O)[Si](C)(C)C)S(C)=O   4.859
C-H   [CH2]S(=O)C(=CC=C)C(=O)[Si](C)(C)C + hydrogen atom ([H])  4.455
C-H   [CH2][Si](C)(C)C(=O)C(=CC=C)S(C)=O + hydrogen atom ([H])  4.385
C-H   C=C[C]=C(C(=O)[Si](C)(C)C)S(C)=O + hydrogen atom ([H])    4.240
C-H   C=[C]C=C(C(=O)[Si](C)(C)C)S(C)=O + hydrogen atom ([H])    4.203
C-Si  C=CC=C(C(=O)[Si](C)C)S(C)=O + methyl radical ([CH3])      3.862
C-C   C=CC=[C]S(C)=O + C[Si](C)(C)[C]=O                         3.657
C-Si  C=CC=C([C]=O)S(C)=O + C[Si](C)C                           3.242
C-S   C=CC=[C]C(=O)[Si](C)(C)C + C[S]=O                         2.700
C-S   C=CC=C([S]=O)C(=O)[Si](C)(C)C + methyl radical ([CH3])    2.236

C=CC=C(C(=O)[Si](C)(C)C)c1ccccc1:

bond  radicals formed                                             bond dissociation enthalpy (eV)
C-C   vinyl radical ([CH]=C) + [CH]=C(C(=O)[Si](C)(C)C)c1ccccc1   5.052
C-C   C=CC=[C]C(=O)[Si](C)(C)C + phenyl radical ([c]1ccccc1)      4.943
C-H   C=CC=C(C(=O)[Si](C)(C)C)c1[c]cccc1 + hydrogen atom ([H])    4.902
C-H   C=CC=C(C(=O)[Si](C)(C)C)c1cc[c]cc1 + hydrogen atom ([H])    4.896
C-H   C=CC=C(C(=O)[Si](C)(C)C)c1c[c]ccc1 + hydrogen atom ([H])    4.882
C-H   [CH]=CC=C(C(=O)[Si](C)(C)C)c1ccccc1 + hydrogen atom ([H])   4.856
C-H   C=C[C]=C(C(=O)[Si](C)(C)C)c1ccccc1 + hydrogen atom ([H])    4.459
C-H   [CH2][Si](C)(C)C(=O)C(=CC=C)c1ccccc1 + hydrogen atom ([H])  4.353
C-H   C=[C]C=C(C(=O)[Si](C)(C)C)c1ccccc1 + hydrogen atom ([H])    4.122
C-Si  C=CC=C(C(=O)[Si](C)C)c1ccccc1 + methyl radical ([CH3])      3.843
C-C   C=CC=[C]c1ccccc1 + C[Si](C)(C)[C]=O                         3.475
C-Si  C=CC=C([C]=O)c1ccccc1 + C[Si](C)C                           3.303

C=CC=C(C(=O)c1ccc(C)cc1)[N+](=O)[O-]:

bond  radicals formed                                                 bond dissociation enthalpy (eV)
C-C   vinyl radical ([CH]=C) + [CH]=C(C(=O)c1ccc(C)cc1)[N+](=O)[O-]   5.225
C-H   C=CC=C(C(=O)c1c[c]c(C)cc1)[N+](=O)[O-] + hydrogen atom ([H])    4.894
C-H   C=CC=C(C(=O)c1[c]cc(C)cc1)[N+](=O)[O-] + hydrogen atom ([H])    4.875
C-H   [CH]=CC=C(C(=O)c1ccc(C)cc1)[N+](=O)[O-] + hydrogen atom ([H])   4.866
C-H   C=C[C]=C(C(=O)c1ccc(C)cc1)[N+](=O)[O-] + hydrogen atom ([H])    4.542
C-C   C=CC=C(C(=O)c1cc[c]cc1)[N+](=O)[O-] + methyl radical ([CH3])    4.514
C-C   C=CC=C([C]=O)[N+](=O)[O-] + Cc1cc[c]cc1                         4.310
C-H   C=[C]C=C(C(=O)c1ccc(C)cc1)[N+](=O)[O-] + hydrogen atom ([H])    4.285
C-C   C=CC=[C][N+](=O)[O-] + Cc1ccc([C]=O)cc1                         4.228
C-H   [CH2]c1ccc(C(=O)C(=CC=C)[N+](=O)[O-])cc1 + hydrogen atom ([H])  3.851
C-N   C=CC=[C]C(=O)c1ccc(C)cc1 + O=[N+][O-]                           2.833